Calculated positions (Å), molecules relaxed and distorted. Atoms in the order of the SMILES, hydrogens last

C=CCC(=C=O)P(C)C

Relaxed:
20
positions
C -2.883 -1.110 -0.034
C -1.716 -1.396 -0.610
C -0.493 -1.825 0.145
C 0.602 -0.779 0.064
C 1.717 -0.957 -0.601
O 2.740 -1.052 -1.153
P 0.376 0.840 0.874
C 2.113 1.386 1.107
C -0.078 1.927 -0.537
H -3.735 -0.788 -0.617
H -3.013 -1.194 1.037
H -1.604 -1.291 -1.683
H -0.751 -1.988 1.192
H -0.122 -2.771 -0.254
H 2.094 2.406 1.489
H 2.603 0.753 1.844
H 2.693 1.375 0.182
H -1.051 1.628 -0.920
H 0.657 1.878 -1.342
H -0.151 2.956 -0.182

15.1 kcal/mol higher:
20
positions
C -2.883 -1.110 -0.034
C -1.703 -1.382 -0.739
C -0.493 -1.825 0.145
C 0.602 -0.779 0.064
C 1.717 -0.957 -0.601
O 2.740 -1.052 -1.153
P 0.376 0.840 0.874
C 2.113 1.386 1.107
C -0.078 1.927 -0.537
H -3.735 -0.788 -0.617
H -3.013 -1.194 1.037
H -1.604 -1.291 -1.683
H -0.751 -1.988 1.192
H -0.122 -2.771 -0.254
H 2.094 2.406 1.489
H 2.603 0.753 1.844
H 2.693 1.375 0.182
H -1.051 1.628 -0.920
H 0.657 1.878 -1.342
H -0.151 2.956 -0.182

C[S@](=O)[C@H](O)/C=C/C(=O)Br

3.9 kcal/mol higher:
17
positions
C 0.673 -1.509 1.222
S 0.571 0.058 2.082
O -0.478 -0.116 3.129
C -0.410 0.994 0.792
O -1.695 0.485 0.828
C 0.211 0.904 -0.547
C -0.398 0.332 -1.587
C 0.185 0.185 -2.927
O -0.355 -0.317 -3.856
Br 2.016 0.875 -3.148
H 1.403 -1.438 0.417
H -0.312 -1.772 0.843
H 1.003 -2.232 1.965
H -0.356 2.023 1.171
H -1.865 0.275 1.767
H 1.204 1.323 -0.652
H -1.498 -0.111 -1.487

Relaxed:
17
positions
C 0.673 -1.509 1.222
S 0.571 0.058 2.082
O -0.478 -0.116 3.129
C -0.410 0.994 0.792
O -1.695 0.485 0.828
C 0.211 0.904 -0.547
C -0.398 0.332 -1.587
C 0.185 0.185 -2.927
O -0.355 -0.317 -3.856
Br 2.016 0.875 -3.148
H 1.403 -1.438 0.417
H -0.312 -1.772 0.843
H 1.003 -2.232 1.965
H -0.356 2.023 1.171
H -1.865 0.275 1.767
H 1.204 1.323 -0.652
H -1.397 -0.071 -1.496

C/C=N/COC

Relaxed:
15
positions
C 1.245 2.168 0.483
C 0.757 0.805 0.122
N 0.189 0.582 -0.990
C -0.237 -0.768 -1.293
O -0.150 -1.716 -0.257
C -1.274 -1.687 0.600
H 2.318 2.144 0.680
H 0.761 2.513 1.398
H 1.040 2.869 -0.322
H 0.915 0.004 0.847
H 0.396 -1.130 -2.102
H -1.266 -0.707 -1.659
H -2.187 -1.926 0.049
H -1.111 -2.438 1.367
H -1.398 -0.711 1.076

6.3 kcal/mol higher:
15
positions
C 1.227 2.187 0.459
C 0.720 0.804 0.108
N 0.187 0.598 -0.982
C -0.262 -0.769 -1.327
O -0.141 -1.734 -0.246
C -1.266 -1.671 0.616
H 2.297 2.149 0.685
H 0.799 2.484 1.370
H 1.018 2.879 -0.328
H 0.913 0.004 0.803
H 0.377 -1.159 -2.124
H -1.260 -0.671 -1.642
H -2.209 -1.953 0.054
H -1.140 -2.398 1.362
H -1.409 -0.715 1.107

BCOC(F)(F)F

Relaxed:
11
positions
B -1.349 -0.828 1.262
C -0.652 -0.108 0.077
O 0.777 -0.060 0.233
C 1.429 0.557 -0.756
F 2.722 0.532 -0.486
F 1.238 -0.029 -1.945
F 1.056 1.835 -0.901
H -2.534 -0.907 1.222
H -0.733 -1.283 2.166
H -0.907 -0.619 -0.857
H -1.049 0.909 -0.015

149.7 kcal/mol higher:
11
positions
B -1.231 -0.875 1.318
C -0.650 -0.237 -0.050
O 0.748 0.181 0.113
C 1.729 0.475 -0.804
F 2.683 0.458 -0.397
F 1.321 0.057 -2.000
F 1.013 1.832 -0.756
H -2.409 -1.018 1.203
H -0.855 -1.499 2.374
H -0.980 -0.845 -0.855
H -1.005 0.898 0.055

CC(=O)C[C@H](C)N=O

47.3 kcal/mol higher:
17
positions
C 2.390 -0.324 -0.975
C 1.263 -0.419 0.107
O 1.250 -1.222 0.820
C 0.142 0.587 -0.062
C -0.978 0.291 0.856
C -1.893 -0.920 0.204
N -2.002 1.371 0.983
O -1.638 2.420 0.425
H 2.769 0.728 -0.927
H 1.994 -0.525 -1.966
H 3.119 -1.035 -0.736
H 0.613 1.556 0.337
H -0.134 0.767 -1.032
H -0.767 -0.012 1.829
H -1.292 -1.768 0.190
H -2.665 -1.034 0.785
H -2.293 -0.553 -0.819

Relaxed:
17
positions
C 2.386 -0.301 -0.944
C 1.264 -0.428 0.051
O 1.240 -1.311 0.881
C 0.177 0.621 -0.039
C -1.039 0.277 0.790
C -1.874 -0.858 0.216
N -1.980 1.419 0.988
O -1.667 2.439 0.424
H 2.763 0.721 -0.968
H 2.005 -0.528 -1.942
H 3.185 -0.992 -0.695
H 0.611 1.568 0.291
H -0.090 0.776 -1.086
H -0.741 0.009 1.807
H -1.282 -1.769 0.192
H -2.757 -1.029 0.830
H -2.199 -0.616 -0.796

COCc1cc(-c2ccccc2)on1

Relaxed:
25
positions
C -2.573 -3.235 -0.530
O -1.307 -3.554 -1.072
C -0.282 -3.482 -0.105
C -0.016 -2.074 0.325
C 0.272 -0.950 -0.492
C 0.417 0.070 0.396
C 0.718 1.491 0.249
C 0.874 2.041 -1.025
C 1.161 3.389 -1.175
C 1.299 4.203 -0.054
C 1.146 3.659 1.217
C 0.856 2.310 1.372
O 0.232 -0.392 1.649
N -0.051 -1.755 1.594
H -2.599 -2.214 -0.144
H -3.294 -3.333 -1.336
H -2.833 -3.923 0.279
H 0.605 -3.900 -0.576
H -0.528 -4.078 0.780
H 0.349 -0.922 -1.563
H 0.765 1.413 -1.899
H 1.277 3.806 -2.164
H 1.523 5.253 -0.171
H 1.252 4.286 2.090
H 0.736 1.886 2.358

111.2 kcal/mol higher:
25
positions
C -2.548 -3.195 -0.532
O -1.256 -3.545 -1.085
C -0.238 -3.427 -0.172
C 0.112 -2.174 0.373
C 0.206 -0.922 -0.455
C 0.429 0.035 0.434
C 0.514 1.592 0.423
C 0.941 2.096 -1.065
C 1.069 3.376 -1.285
C 1.199 4.232 0.028
C 1.137 3.672 1.160
C 0.915 2.397 1.343
O 0.179 -0.418 1.624
N -0.039 -1.758 1.590
H -2.670 -2.210 -0.197
H -3.301 -3.360 -1.175
H -2.830 -3.970 0.287
H 0.595 -3.822 -0.619
H -0.519 -4.065 0.823
H 0.377 -1.011 -1.478
H 0.655 1.445 -1.777
H 1.258 3.836 -2.184
H 1.520 5.339 -0.225
H 1.182 4.307 2.112
H 0.861 1.839 2.319

O=C(/C=C/c1ccco1)OCC(F)F

Relaxed:
22
positions
O 2.102 -0.227 -0.565
C 1.224 -0.610 0.171
C -0.207 -0.302 0.048
C -0.625 0.482 -0.957
C -1.988 0.858 -1.198
C -2.552 1.651 -2.156
C -3.954 1.662 -1.898
C -4.136 0.877 -0.806
O -2.955 0.379 -0.364
O 1.454 -1.401 1.243
C 2.811 -1.789 1.426
C 3.621 -0.676 2.045
F 3.130 -0.375 3.272
F 4.890 -1.132 2.213
H -0.883 -0.720 0.777
H 0.109 0.871 -1.652
H -2.022 2.157 -2.943
H -4.721 2.179 -2.446
H -5.006 0.586 -0.246
H 2.795 -2.633 2.110
H 3.263 -2.069 0.477
H 3.649 0.233 1.450

187.8 kcal/mol higher:
22
positions
O 2.147 -0.128 -0.565
C 1.228 -0.637 0.269
C -0.277 -0.280 0.031
C -0.630 0.599 -1.098
C -1.983 0.919 -1.218
C -2.744 1.708 -2.087
C -3.980 1.610 -1.874
C -4.131 0.900 -0.757
O -3.013 0.434 -0.312
O 1.539 -1.298 1.239
C 2.650 -1.941 1.543
C 3.732 -0.638 2.016
F 3.079 -0.272 3.302
F 4.890 -1.131 2.139
H -0.898 -0.762 0.753
H 0.034 0.852 -1.517
H -2.040 2.200 -2.976
H -4.677 2.211 -2.414
H -5.065 0.620 -0.249
H 2.873 -2.605 2.175
H 3.404 -2.027 0.507
H 3.586 0.266 1.342

C=CS(=O)(=O)CCOC(C)=O

Relaxed:
21
positions
C -0.903 1.817 -1.676
C -1.057 0.565 -2.095
S 0.138 -0.657 -1.696
O 1.264 -0.017 -1.080
O 0.316 -1.484 -2.853
C -0.678 -1.659 -0.472
C -0.970 -0.957 0.842
O 0.247 -0.745 1.552
C 0.655 0.538 1.691
C 2.052 0.587 2.218
O -0.025 1.490 1.411
H -0.064 2.090 -1.052
H -1.615 2.583 -1.951
H -1.868 0.218 -2.721
H -0.007 -2.506 -0.327
H -1.597 -2.019 -0.933
H -1.478 -0.007 0.692
H -1.591 -1.602 1.459
H 2.299 1.601 2.508
H 2.718 0.256 1.423
H 2.165 -0.092 3.060

24.1 kcal/mol higher:
21
positions
C -0.903 1.817 -1.676
C -1.057 0.565 -2.095
S 0.138 -0.657 -1.696
O 1.264 -0.017 -1.080
O 0.316 -1.484 -2.853
C -0.678 -1.659 -0.472
C -0.970 -0.957 0.842
O 0.247 -0.745 1.552
C 0.655 0.538 1.691
C 2.052 0.587 2.218
O -0.025 1.490 1.411
H -0.064 2.090 -1.052
H -1.615 2.583 -1.951
H -2.111 0.112 -2.907
H -0.007 -2.506 -0.327
H -1.597 -2.019 -0.933
H -1.478 -0.007 0.692
H -1.591 -1.602 1.459
H 2.299 1.601 2.508
H 2.718 0.256 1.423
H 2.165 -0.092 3.060